Conformers (calculated, gas phase, atoms numbered as in the SMILES, hydrogens last, from a machine-learned potential, ±0.1 kcal/mol)

**CC(=O)/C=C/OCC(C)(C)C**

conformer,shape,relative energy (kcal/mol)
1,C1-C2-C4-C5 0°; C4-C5-O6-C7 0°; C5-O6-C7-C8 -179°; O6-C7-C8-C9 -180°,0.00
2,C1-C2-C4-C5 179°; C4-C5-O6-C7 -1°; C5-O6-C7-C8 -179°; O6-C7-C8-C9 -61°,0.09
3,C1-C2-C4-C5 -180°; C4-C5-O6-C7 -175°; C5-O6-C7-C8 98°; O6-C7-C8-C9 178°,1.76
4,C1-C2-C4-C5 179°; C4-C5-O6-C7 175°; C5-O6-C7-C8 168°; O6-C7-C8-C9 60°,1.79
5,C1-C2-C4-C5 0°; C4-C5-O6-C7 -3°; C5-O6-C7-C8 104°; O6-C7-C8-C9 177°,2.38

**CC(=O)/C=C\OCC(C)(C)C**

conformer,shape,relative energy (kcal/mol)
1,C1-C2-C4-C5 0°; C4-C5-O6-C7 -180°; C5-O6-C7-C8 180°; O6-C7-C8-C9 -61°,0.00
2,C1-C2-C4-C5 2°; C4-C5-O6-C7 -174°; C5-O6-C7-C8 101°; O6-C7-C8-C9 -62°,0.34
3,C1-C2-C4-C5 0°; C4-C5-O6-C7 -180°; C5-O6-C7-C8 -131°; O6-C7-C8-C9 -59°,0.56

**CC(=O)/C=C\OCCc1ccccc1**

conformer,shape,relative energy (kcal/mol)
1,C1-C2-C4-C5 -1°; C4-C5-O6-C7 -174°; C5-O6-C7-C8 94°; O6-C7-C8-C9 -65°; C7-C8-C9-C10 95°,0.00
2,C1-C2-C4-C5 1°; C4-C5-O6-C7 -169°; C5-O6-C7-C8 -176°; O6-C7-C8-C9 -62°; C7-C8-C9-C10 -78°,0.29
3,C1-C2-C4-C5 -2°; C4-C5-O6-C7 176°; C5-O6-C7-C8 178°; O6-C7-C8-C9 179°; C7-C8-C9-C10 -87°,0.56